Computed bonds broken and formed (gas phase, 298.15 K, bond dissociation enthalpies in kJ/mol, from a machine-learned potential, ±2 kJ/mol)

N=C(CF)Cc1ccc(Cl)cc1 + Cl -> ClCc1ccc(Cl)cc1 + N=CCF
Broken: C-C in N=C(CF)Cc1ccc(Cl)cc1 328, Cl-H in Cl 431
Formed: C-Cl in ClCc1ccc(Cl)cc1 297, C-H in N=CCF 406
ΔH = 759 - 703 = 56 kJ/mol